Computed proton affinities (isolated molecules, 298.15 K, from a machine-learned potential, ±1.8 kJ/mol)

NCCCCCCl

ion formed: atom, proton affinity (kJ/mol)
- [NH3+]CCCCCCl: N, 938

NCCCCCN

- NCCCCC[NH3+]: N, 992

NCCCCF

- [NH3+]CCCCF: N, 945